Conformers of N[C@@H](O)C(=O)Cc1ccc(Cl)cc1 (computed, isolated molecules, atoms numbered as in the SMILES, hydrogens last, machine-learned potential, ±0.004 eV)

conformer,shape,relative energy (eV)
1,H14-N1-C2-O3 63°; N1-C2-O3-H17 120°; N1-C2-C4-O5 -124°; C2-C4-C6-C7 64°; C4-C6-C7-C8 76°; hydrogen bond O3-H···O5 1.98 Å,0.000
2,H14-N1-C2-O3 64°; N1-C2-O3-H17 114°; N1-C2-C4-O5 -119°; C2-C4-C6-C7 72°; C4-C6-C7-C8 66°; hydrogen bond O3-H···O5 2.00 Å,0.006
3,H14-N1-C2-O3 62°; N1-C2-O3-H17 126°; N1-C2-C4-O5 -131°; C2-C4-C6-C7 -101°; C4-C6-C7-C8 109°; hydrogen bond O3-H···O5 1.99 Å,0.010
4,H14-N1-C2-O3 -55°; N1-C2-O3-H17 124°; N1-C2-C4-O5 -128°; C2-C4-C6-C7 -104°; C4-C6-C7-C8 106°; hydrogen bond O3-H···O5 1.99 Å,0.010
5,H14-N1-C2-O3 66°; N1-C2-O3-H17 123°; N1-C2-C4-O5 -125°; C2-C4-C6-C7 162°; C4-C6-C7-C8 72°; hydrogen bond O3-H···O5 1.99 Å,0.044